**Effects of one substituent (computed, gas phase, 298.15 K, machine-learned potential, ±0.5 kcal/mol)**

Bond dissociation enthalpy

| substituent | molecule | product | bond dissociation enthalpy (kcal/mol) |
| --- | --- | --- | --- |
| ethyl | CCCNC(=O)CS(C)=O | CCCN[C]=O + [CH2]S(C)=O | 90.9 |
| trifluoromethoxy | CS(=O)CC(=O)NCOC(F)(F)F | [CH2]S(C)=O + O=[C]NCOC(F)(F)F | 92.0 |
| acetamido | CC(=O)NCNC(=O)CS(C)=O | CC(=O)NCN[C]=O + [CH2]S(C)=O | 90.0 |
| carboxymethyl | CS(=O)CC(=O)NCCC(=O)O | [CH2]S(C)=O + O=[C]NCCC(=O)O | 90.7 |
| allyl | C=CCCNC(=O)CS(C)=O | C=CCCN[C]=O + [CH2]S(C)=O | 90.9 |
| H | CNC(=O)CS(C)=O | CN[C]=O + [CH2]S(C)=O | 90.8 |
| methoxycarbonyl | COC(=O)CNC(=O)CS(C)=O | COC(=O)CN[C]=O + [CH2]S(C)=O | 92.3 |
| isopropenyl | C=C(C)CNC(=O)CS(C)=O | C=C(C)CN[C]=O + [CH2]S(C)=O | 90.3 |

Exchange of bromine for amino with N

| substituent | molecule | product | reaction enthalpy (kcal/mol) |
| --- | --- | --- | --- |
| 2-oxopropyl | CC(=O)CCC(O)Br | CC(=O)CCC(N)O + Br | 2.0 |
| H | CC(O)Br | CC(N)O + Br | 1.4 |
| carboxymethyl | O=C(O)CCC(O)Br | NC(O)CCC(=O)O + Br | 0.8 |
| nitro | O=[N+]([O-])CC(O)Br | NC(O)C[N+](=O)[O-] + Br | -1.4 |
| hydroxy | OCC(O)Br | NC(O)CO + Br | 2.0 |
| 4-cyanophenyl | N#Cc1ccc(CC(O)Br)cc1 | N#Cc1ccc(CC(N)O)cc1 + Br | 0.2 |
| tert-butyl | CC(C)(C)CC(O)Br | CC(C)(C)CC(N)O + Br | 1.9 |

Loss of hydrogen from the alcohol

| substituent | molecule | product | reaction enthalpy (kcal/mol) |
| --- | --- | --- | --- |
| methoxy | COC(O)C(=O)OCSC | COC(=O)C(=O)OCSC + [H][H] | 9.0 |
| trifluoromethyl | CSCOC(=O)C(O)C(F)(F)F | CSCOC(=O)C(=O)C(F)(F)F + [H][H] | 32.1 |
| ethynyl | C#CC(O)C(=O)OCSC | C#CC(=O)C(=O)OCSC + [H][H] | 23.2 |
| bromo | CSCOC(=O)C(O)Br | CSCOC(=O)C(=O)Br + [H][H] | 22.3 |
| H | CSCOC(=O)CO | CSCOC(=O)C=O + [H][H] | 26.6 |
| phenyl | CSCOC(=O)C(O)c1ccccc1 | CSCOC(=O)C(=O)c1ccccc1 + [H][H] | 21.1 |
| acetyl | CSCOC(=O)C(O)C(C)=O | CSCOC(=O)C(=O)C(C)=O + [H][H] | 27.4 |
| dimethylamino | CSCOC(=O)C(O)N(C)C | CSCOC(=O)C(=O)N(C)C + [H][H] | 6.5 |
| tert-butyl | CSCOC(=O)C(O)C(C)(C)C | CSCOC(=O)C(=O)C(C)(C)C + [H][H] | 22.2 |
| cyano | CSCOC(=O)C(O)C#N | CSCOC(=O)C(=O)C#N + [H][H] | 28.3 |
| methyl | CSCOC(=O)C(C)O | CSCOC(=O)C(C)=O + [H][H] | 22.0 |
| aminomethyl | CSCOC(=O)C(O)CN | CSCOC(=O)C(=O)CN + [H][H] | 21.4 |